Distorted molecules, computed positions (Å) and forces (eV/Å, ±0.009). Atoms in the order of the SMILES, hydrogens last

CO[P@@](=O)(O)OC[C@H]1CO1

Energy above the relaxed shape: 9.006 eV

atom	x (Å)	y (Å)	z (Å)	Fx (eV/Å)	Fy (eV/Å)	Fz (eV/Å)
C1	-1.319	-2.709	0.782	-7.989	-7.173	5.369
O2	-0.246	-2.098	0.621	6.220	5.873	0.680
P3	-0.081	-0.536	1.420	11.354	-6.624	-23.055
O4	-0.754	-0.249	2.457	-10.286	4.360	17.555
O5	1.461	-0.544	1.063	-3.015	-5.735	4.308
O6	-0.574	0.466	0.124	-2.817	-1.089	6.414
C7	-0.273	0.208	-1.075	6.474	3.304	-9.211
C8	0.862	1.426	-1.440	0.560	2.604	6.793
C9	0.874	2.724	-0.404	3.024	-4.308	-5.102
O10	2.059	1.603	-0.317	-4.311	2.212	-1.018
H11	-1.709	-2.731	2.045	0.908	-0.059	-3.364
H12	-1.485	-3.863	0.486	1.972	1.844	0.734
H13	-2.185	-2.457	0.272	-1.676	2.029	-1.156
H14	1.720	0.223	0.731	2.378	6.277	-2.605
H15	-0.729	0.651	-2.107	-1.223	-1.767	2.770
H16	0.506	-0.534	-1.399	-1.676	-0.688	0.968
H17	1.336	1.659	-2.302	1.076	0.054	-3.027
H18	-0.006	2.731	0.063	-2.688	-1.114	3.491
H19	0.968	3.741	-0.743	1.715	0.001	-0.544

Bond to hydrogen, length, relaxed length, force on H away from its neighbour:
C1–H11 1.322 1.087 -3.481
C1–H12 1.203 1.085 -2.222
C1–H13 1.036 1.089 2.463
O5–H14 0.875 0.976 7.195
C7–H15 1.212 1.090 -2.544
C7–H16 1.124 1.093 -0.987
C8–H17 1.011 1.083 3.098
C9–H18 0.996 1.081 4.003
C9–H19 1.076 1.081 0.322

FC/C=C/[C@@H]1C[C@H]1[C@H]1CO1

Energy above the relaxed shape: 2.167 eV

atom	x (Å)	y (Å)	z (Å)	Fx (eV/Å)	Fy (eV/Å)	Fz (eV/Å)
F1	-2.432	3.499	-0.391	-3.022	0.989	-4.060
C2	-1.671	3.287	0.604	3.645	-1.613	4.177
C3	-0.634	2.186	0.309	-0.864	3.850	-1.237
C4	-0.551	1.078	0.954	-1.718	-2.470	2.307
C5	0.396	-0.001	0.682	-2.867	1.994	-6.223
C6	1.180	0.003	-0.603	-3.040	-2.506	2.364
C7	0.002	-1.027	-0.426	4.850	-0.802	2.615
C8	0.316	-2.549	-0.165	0.232	4.893	-1.617
C9	1.268	-3.249	-0.962	-2.062	-2.406	1.023
O10	1.617	-2.790	0.263	0.907	0.157	3.718
H11	-2.256	3.054	1.498	-0.085	-0.386	-0.024
H12	-1.114	4.180	0.888	0.083	0.338	-0.261
H13	0.067	2.504	-0.465	-0.031	-0.402	0.129
H14	-1.367	0.860	1.743	1.440	0.335	-1.148
H15	0.717	-0.424	1.471	2.918	-2.980	5.278
H16	2.096	-0.411	-0.558	2.964	-1.255	0.168
H17	1.058	0.739	-1.286	-0.564	2.132	-1.771
H18	-0.798	-0.813	-0.970	-3.433	0.781	-2.052
H19	-0.473	-3.026	0.265	-1.791	-1.651	1.485
H20	1.165	-4.285	-1.053	0.018	-1.478	-0.288
H21	1.768	-2.751	-1.623	2.418	2.481	-4.584

Bond to hydrogen, length, relaxed length, force on H away from its neighbour:
C2–H11 1.094 1.089 0.108
C2–H12 1.090 1.090 0.251
C3–H13 1.092 1.083 -0.228
C4–H14 1.156 1.087 -1.863
C5–H15 0.951 1.083 6.689
C6–H16 1.006 1.080 3.222
C6–H17 1.011 1.078 2.815
C7–H18 0.991 1.082 4.067
C8–H19 1.017 1.085 2.791
C9–H20 1.045 1.082 1.488
C9–H21 0.967 1.083 5.662

NCCOC(=O)/C=C/CCO

Energy above the relaxed shape: 5.314 eV

atom	x (Å)	y (Å)	z (Å)	Fx (eV/Å)	Fy (eV/Å)	Fz (eV/Å)
N1	-1.619	3.412	-1.596	-7.912	0.079	0.535
C2	-0.378	3.485	-1.112	6.300	-1.808	-2.083
C3	-0.024	2.934	0.250	1.315	0.154	-0.610
O4	-0.602	1.611	0.494	4.420	-0.829	-1.803
C5	0.426	0.724	0.065	-5.669	-4.089	1.161
O6	1.447	0.878	-0.460	3.029	2.093	-0.992
C7	-0.124	-0.705	0.194	-5.031	1.001	2.826
C8	0.305	-1.853	-0.218	6.353	0.428	-2.437
C9	-0.144	-3.268	-0.006	7.348	1.398	-2.368
C10	0.899	-3.887	0.999	-17.588	0.523	5.070
O11	0.688	-3.339	2.453	0.636	-0.137	-3.152
H12	-2.297	4.125	-1.078	1.609	-2.149	-1.372
H13	-2.077	2.428	-1.503	1.171	2.429	-0.080
H14	0.232	2.860	-1.932	-0.565	0.979	1.841
H15	0.060	4.481	-1.296	-0.239	-0.181	0.663
H16	1.121	3.064	0.461	-2.282	-0.687	-0.210
H17	-0.624	3.390	0.924	-1.138	2.507	2.383
H18	-1.164	-0.930	0.690	1.551	1.617	-0.486
H19	1.386	-1.637	-0.689	-1.953	-1.245	0.539
H20	-1.058	-3.040	0.305	-4.374	-1.155	1.442
H21	0.149	-3.713	-1.016	-1.561	-0.085	1.292
H22	0.497	-4.882	1.124	0.151	-0.499	0.187
H23	1.753	-3.969	0.894	14.584	-0.336	-2.923
H24	0.957	-2.424	2.289	-0.157	-0.008	0.578

Bond to hydrogen, length, relaxed length, force on H away from its neighbour:
N1–H12 1.112 1.012 -2.998
N1–H13 1.089 1.011 -2.693
C2–H14 1.198 1.090 -2.059
C2–H15 1.104 1.091 -0.369
C3–H16 1.172 1.088 -2.344
C3–H17 1.011 1.088 3.395
C7–H18 1.174 1.081 -1.889
C8–H19 1.199 1.086 -2.197
C9–H20 0.992 1.090 4.217
C9–H21 1.142 1.093 -1.510
C10–H22 1.080 1.088 0.425
C10–H23 0.864 1.095 14.797
O11–H24 0.968 0.961 -0.149